## Calculated vibrations (isolated molecules, harmonic)

### CCC[C@@H](CC)C(=O)O, C7H14O2

Frequencies (harmonic, cm-1): 32, 76, 84, 99, 128, 185, 236, 251, 283, 297, 358, 433, 508, 623, 640, 740, 764, 787, 837, 905, 911, 947, 1037, 1051, 1077, 1093, 1130, 1140, 1169, 1193, 1262, 1282, 1300, 1321, 1339, 1350, 1383, 1406, 1419, 1423, 1438, 1484, 1494, 1500, 1508, 1509, 1512, 1515, 1810, 3024, 3032, 3036, 3037, 3043, 3057, 3062, 3082, 3090, 3110, 3114, 3118, 3120, 3759
Zero-point energy: 5.576 eV
Entropy at 298.15 K (vibrations below 60 cm^-1 counted as 60): 431.3 J/(mol K)
Rotational constants (GHz): 2.260, 0.985, 0.808

### c1cc(CSSCc2ccncc2)ccn1, C12H12N2S2

Frequencies (harmonic, cm-1): 9, 32, 46, 50, 66, 109, 135, 184, 201, 295, 309, 336, 342, 383, 385, 484, 493, 525, 572, 578, 674, 676, 689, 691, 757, 760, 827, 830, 840, 844, 881, 884, 894, 898, 978, 980, 1002, 1004, 1008, 1008, 1090, 1092, 1101, 1102, 1152, 1155, 1230, 1234, 1240, 1242, 1260, 1263, 1280, 1284, 1368, 1369, 1444, 1445, 1467, 1469, 1530, 1531, 1610, 1613, 1645, 1647, 3054, 3058, 3125, 3127, 3171, 3171, 3173, 3174, 3189, 3193, 3196, 3198
Zero-point energy: 5.911 eV
Entropy at 298.15 K (vibrations below 60 cm^-1 counted as 60): 513.8 J/(mol K)
Rotational constants (GHz): 0.664, 0.321, 0.268

### CNCc1c(C(C)(C)CN(C)C2CCNCC2)cnnc1N, C16H30N6

Frequencies (harmonic, cm-1): 31, 40, 52, 64, 76, 95, 109, 136, 163, 167, 183, 213, 218, 237, 250, 264, 265, 280, 287, 302, 321, 351, 359, 368, 392, 402, 413, 438, 458, 465, 475, 488, 506, 523, 529, 555, 577, 604, 609, 658, 688, 743, 801, 816, 829, 831, 851, 882, 887, 902, 911, 914, 932, 934, 950, 961, 986, 1000, 1005, 1024, 1039, 1044, 1078, 1081, 1098, 1120, 1135, 1137, 1139, 1154, 1164, 1171, 1175, 1185, 1191, 1202, 1217, 1230, 1237, 1246, 1264, 1281, 1285, 1287, 1312, 1319, 1339, 1344, 1361, 1364, 1380, 1386, 1392, 1401, 1409, 1421, 1430, 1433, 1457, 1460, 1472, 1476, 1486, 1490, 1492, 1498, 1500, 1505, 1508, 1511, 1511, 1515, 1516, 1520, 1531, 1542, 1564, 1593, 1605, 1650, 2899, 2932, 2934, 2959, 2962, 2990, 3034, 3036, 3041, 3042, 3044, 3064, 3068, 3085, 3087, 3094, 3102, 3103, 3106, 3109, 3114, 3120, 3128, 3151, 3152, 3220, 3426, 3518, 3538, 3640
Zero-point energy: 12.728 eV
Entropy at 298.15 K (vibrations below 60 cm^-1 counted as 60): 633.6 J/(mol K)
Rotational constants (GHz): 0.447, 0.197, 0.175